## Geometry (computed, isolated molecules, Å, at the energy minimum)

26
C11H13NO
C -0.0109 -1.0820 -3.3838
H -0.1335 0.9063 4.2816
H -0.9712 -0.6090 -3.5302
C 0.6622 -1.6922 -4.4319
H 2.4216 -2.7706 -5.0358
H -2.7089 3.6024 3.5129
O -0.1919 -0.4404 -1.1537
H -2.6014 1.1549 3.8689
C -1.7446 3.0984 3.5429
H 3.4103 -2.7482 -2.7682
H 1.0390 -0.1992 2.5409
H -1.2718 0.6185 0.6010
C 1.7914 -1.6737 -1.8798
H -2.3103 1.5226 2.1844
H -1.0736 3.6001 2.8473
H 0.2180 -1.6954 -5.4172
H -1.3340 3.2148 4.5456
C 0.0926 0.2751 2.3176
H 2.2192 -1.6609 -0.8916
C -0.3421 0.1730 0.9400
N 0.4030 -0.4598 0.1099
C -1.8892 1.6205 3.1835
C 1.8983 -2.2960 -4.2188
C -0.5834 0.8996 3.2944
C 0.5601 -1.0769 -2.1148
C 2.4512 -2.2820 -2.9450

Structure: CC/C=C\C=N\Oc1ccccc1